**Isomers, calculated (isolated molecules, 298.15 K)**

**C8H12O2 (±0.8 kJ/mol)**

isomer,relative enthalpy (kJ/mol)
C=C[C@H]1C[C@H](C(C)=O)CO1,0
C=C[C@H]1C[C@@H](C(C)=O)CO1,1

**C9H8ClN (±2 kJ/mol)**

isomer,relative enthalpy (kJ/mol)
CCc1cc(Cl)cc(C#N)c1,0
N#CCc1ccc(CCl)cc1,11
N#CCc1cccc(CCl)c1,11
C[C@](Cl)(C#N)c1ccccc1,23
Cc1cccc(C#CCl)c1N,146

**C8H15BFNO2 (±2 kJ/mol)**

isomer,relative enthalpy (kJ/mol)
OB(O)[C@H]1[C@H]2CCCC[C@H]2N[C@H]1F,0
N[C@H]1CC[C@]2(F)C[C@@H](B(O)O)C[C@H]12,18

**C12H17BN6O5 (±1.4 kJ/mol)**

isomer,relative enthalpy (kJ/mol)
OC[C@]1(Oc2n[nH]c(B(O)O)n2)CC[C@@H]1C[C@H](O)c1cncnn1,0
OC[C@]1(Oc2n[nH]c(B(O)O)n2)CC[C@@H]1C[C@@H](O)c1cncnn1,2
OC[C@]1(Oc2n[nH]c(B(O)O)n2)CC[C@H]1C[C@H](O)c1cncnn1,7
OC[C@]1(Oc2n[nH]c(B(O)O)n2)CC[C@H]1C[C@@H](O)c1cncnn1,13

**C8H12O (±0.8 kJ/mol)**

isomer,relative enthalpy (kJ/mol)
C1=CC[C@H]([C@H]2CO2)CC1,0
C1=CC[C@H]([C@@H]2CO2)CC1,1

**C9H7BrO2 (±2 kJ/mol)**

isomer,relative enthalpy (kJ/mol)
C=C(C(=O)O)c1ccccc1Br,0
OCc1ccc2cc(Br)oc2c1,63
COc1cc2ccc(Br)cc2o1,69

**C17H17N3O (±4 kJ/mol)**

isomer,relative enthalpy (kJ/mol)
Cc1ccc(N(C)c2cc3ccccc3[nH]2)cc1C(N)=O,0
Nc1nc2cc(CNC3Cc4ccccc4C3)ccc2o1,35
O=C(Nc1cnc2c(n1)CC2)c1cccc2c1CCCC2,101
C=Cn1cccc1/C=N/c1cc2c(c3c1COCC3)CN2,336

**C3H7NO3 (±1.4 kJ/mol)**

isomer,relative enthalpy (kJ/mol)
N[C@H](O)CC(=O)O,0
CO/C(CO)=N/O,275
CC(C)O[N+](=O)[O-],422